# Bond dissociation enthalpy by substituent (calculated, gas phase, 298.15 K, machine-learned potential, ±0.02 eV)

substituent: molecule, product, bond dissociation enthalpy (eV)
vinyl: C=CCNC(=O)C(N)SC, [CH2]C=C + CSC(N)C([NH])=O, 3.573
cyano: CSC(N)C(=O)NCC#N, CSC(N)C([NH])=O + [CH2]C#N, 3.682
methylthio: CSCNC(=O)C(N)SC, [CH2]SC + CSC(N)C([NH])=O, 3.914
carboxy: CSC(N)C(=O)NCC(=O)O, CSC(N)C([NH])=O + [CH2]C(=O)O, 3.946
methoxy: COCNC(=O)C(N)SC, [CH2]OC + CSC(N)C([NH])=O, 4.179
hydroxy: CSC(N)C(=O)NCO, CSC(N)C([NH])=O + [CH2]O, 4.259
tert-butyl: CSC(N)C(=O)NCC(C)(C)C, CSC(N)C([NH])=O + [CH2]C(C)(C)C, 4.277
acetoxy: CSC(N)C(=O)NCOC(C)=O, CSC(N)C([NH])=O + [CH2]OC(C)=O, 4.334